Calculated bond dissociation enthalpy by substituent (isolated molecules, 298.15 K, machine-learned potential, ±2 kJ/mol)

substituent: molecule; product; bond dissociation enthalpy (kJ/mol)
- ethynyl: C#CCC(=O)SCCOC; C#C[CH]C(=O)SCCOC + [H]; 353
- methylthio: COCCSC(=O)CSC; COCCSC(=O)[CH]SC + [H]; 354
- formyl: COCCSC(=O)CC=O; COCCSC(=O)[CH]C=O + [H]; 377
- fluoromethyl: COCCSC(=O)CCF; COCCSC(=O)[CH]CF + [H]; 395
- H: COCCSC(C)=O; [CH2]C(=O)SCCOC + [H]; 406